Enthalpies of isomers, computed (gas phase, 298.15 K):

C8H12O2 (±0.2 kcal/mol)

isomer: enthalpy above the lowest of these (kcal/mol)
C=C(C)[C@H]1O[C@H]1CC(C)=O: 0.0
C=C(C)[C@H]1O[C@@H]1CC(C)=O: 0.3

C10H20Si (±0.2 kcal/mol)

CC/C=C(\C1CC1)[Si](C)(C)C: 0.0
CC/C=C(/C1CC1)[Si](C)(C)C: 0.1

C4H2ClFN2 (±0.4 kcal/mol)

Fc1nccc(Cl)n1: 0.0
Fc1ccnc(Cl)n1: 2.0
Fc1ncc(Cl)cn1: 3.5
Fc1cnc(Cl)cn1: 8.6
Fc1cnc(Cl)nc1: 11.2
Fc1ccc(Cl)nn1: 27.6

C7H9ClOSi (±0.5 kcal/mol)

Cl[SiH2]OCc1ccccc1: 0.0
ClC[SiH2]Oc1ccccc1: 29.4
ClCO[SiH2]c1ccccc1: 30.4
CO[SiH2]c1ccc(Cl)cc1: 33.0
[SiH3]OCc1ccc(Cl)cc1: 39.4